Calculated isomers of C16H20N4O2 (gas phase, 298.15 K, from a machine-learned potential, ±0.3 kcal/mol)

isomer: relative enthalpy (kcal/mol)
- CC(=O)N(/C=N/c1ccccc1)c1cc(OCCCN)c[nH]1: 0.0
- CC(=O)N(/C=N\c1ccccc1)c1cc(OCCCN)c[nH]1: 3.4